# Proton affinities of O=C1C=CC=CC1O (computed, gas phase, 298.15 K, from a machine-learned potential, ±1.9 kJ/mol)

| ion formed | atom | proton affinity (kJ/mol) |
| --- | --- | --- |
| OC1C=CC=CC1=[OH+] | O | 852.3 |